Bonds broken and formed, calculated (gas phase, 298.15 K, bond dissociation enthalpies in kcal/mol, ±0.5 kcal/mol)

C#Cc1ncc(CO)cn1 + ClCl (chlorine) → C#Cc1ncc(C(O)Cl)cn1 + Cl (hydrogen chloride)
Broken: C-H in C#Cc1ncc(CO)cn1 81.8, Cl-Cl in ClCl (chlorine) 57.8
Formed: C-Cl in C#Cc1ncc(C(O)Cl)cn1 68.7, H-Cl in Cl (hydrogen chloride) 103.0
ΔH = 139.6 - 171.7 = -32.1 kcal/mol

C=COC(C=C)C=COC + CCl (chloromethane) → C=COC(C=COC)C(=C)C + Cl (hydrogen chloride)
Broken: C-H in C=COC(C=C)C=COC 108.9, C-Cl in CCl (chloromethane) 83.6
Formed: C-C in C=COC(C=COC)C(=C)C 101.1, H-Cl in Cl (hydrogen chloride) 103.0
ΔH = 192.5 - 204.1 = -11.6 kcal/mol

O=Cc1cccc([N+](=O)[O-])c1-c1ccccc1 + OO (hydrogen peroxide) → O=Cc1cccc([N+](=O)[O-])c1O + Oc1ccccc1 (phenol)
Broken: C-C in O=Cc1cccc([N+](=O)[O-])c1-c1ccccc1 115.7, O-O in OO (hydrogen peroxide) 50.1
Formed: C-O in O=Cc1cccc([N+](=O)[O-])c1O 117.6, C-O in Oc1ccccc1 (phenol) 111.3
ΔH = 165.8 - 228.9 = -63.1 kcal/mol